Computed conformers (isolated molecules, atoms numbered as in the SMILES, hydrogens last, machine-learned potential, ±0.004 eV)

CC(=O)C/C=N/CC(C)=O

conformer: shape, ΔE (eV)
1: C1-C2-C4-C5 65°; C2-C4-C5-N6 -107°; C5-N6-C7-C8 -89°; N6-C7-C8-C9 -156°, 0.000
2: C1-C2-C4-C5 168°; C2-C4-C5-N6 -127°; C5-N6-C7-C8 127°; N6-C7-C8-C9 33°, 0.003
3: C1-C2-C4-C5 87°; C2-C4-C5-N6 -107°; C5-N6-C7-C8 -128°; N6-C7-C8-C9 -29°, 0.020
4: C1-C2-C4-C5 -86°; C2-C4-C5-N6 111°; C5-N6-C7-C8 130°; N6-C7-C8-C9 30°, 0.020
5: C1-C2-C4-C5 -52°; C2-C4-C5-N6 107°; C5-N6-C7-C8 113°; N6-C7-C8-C9 72°, 0.042

CC(=O)C/C=N\CC(C)=O

1: C1-C2-C4-C5 169°; C2-C4-C5-N6 -94°; C5-N6-C7-C8 71°; N6-C7-C8-C9 56°, 0.000
2: C1-C2-C4-C5 119°; C2-C4-C5-N6 -135°; C5-N6-C7-C8 77°; N6-C7-C8-C9 154°, 0.009
3: C1-C2-C4-C5 78°; C2-C4-C5-N6 84°; C5-N6-C7-C8 81°; N6-C7-C8-C9 158°, 0.040
4: C1-C2-C4-C5 168°; C2-C4-C5-N6 -171°; C5-N6-C7-C8 90°; N6-C7-C8-C9 71°, 0.042

CO[C@@H]1C[C@@H](N)[C@@]1(/N=C\c1cc(C(F)F)ns1)C(=O)NC(C)=O

1: C1-O2-C3-C4 -88°; C4-C5-N6-H31 -93°; C5-C7-N8-C9 -149°; N8-C9-C10-C11 147°; C11-C12-C13-F14 50°, 0.000
2: C1-O2-C3-C4 -83°; C4-C5-N6-H31 -82°; C5-C7-N8-C9 -1°; N8-C9-C10-C11 64°; C11-C12-C13-F14 -65°; hydrogen bond N6-H···O19 2.23 Å; hydrogen bond N20-H···N8 2.05 Å, 0.082
3: C1-O2-C3-C4 -169°; C4-C5-N6-H31 -148°; C5-C7-N8-C9 45°; N8-C9-C10-C11 77°; C11-C12-C13-F14 -53°; hydrogen bond N20-H···N6 1.87 Å, 0.180
4: C1-O2-C3-C4 -168°; C4-C5-N6-H31 -79°; C5-C7-N8-C9 44°; N8-C9-C10-C11 -106°; C11-C12-C13-F14 66°; hydrogen bond N6-H···O19 2.26 Å; hydrogen bond N20-H···N8 2.13 Å, 0.288
5: C1-O2-C3-C4 -74°; C4-C5-N6-H31 49°; C5-C7-N8-C9 175°; N8-C9-C10-C11 40°; C11-C12-C13-F14 80°, 0.317

CO[C@@H]1C[C@@H](N)[C@]1(/N=C\c1cc(C(F)F)ns1)C(=O)NC(C)=O

1: C1-O2-C3-C4 -82°; C4-C5-N6-H31 -177°; C5-C7-N8-C9 -174°; N8-C9-C10-C11 111°; C11-C12-C13-F14 -61°; hydrogen bond N20-H···O2 1.87 Å, 0.000
2: C1-O2-C3-C4 -81°; C4-C5-N6-H31 -69°; C5-C7-N8-C9 174°; N8-C9-C10-C11 -15°; C11-C12-C13-F14 52°; hydrogen bond N20-H···O2 1.94 Å, 0.048
3: C1-O2-C3-C4 -82°; C4-C5-N6-H31 -79°; C5-C7-N8-C9 137°; N8-C9-C10-C11 58°; C11-C12-C13-F14 -69°, 0.112
4: C1-O2-C3-C4 1°; C4-C5-N6-H31 -77°; C5-C7-N8-C9 148°; N8-C9-C10-C11 -110°; C11-C12-C13-F14 54°, 0.187
5: C1-O2-C3-C4 -160°; C4-C5-N6-H31 68°; C5-C7-N8-C9 170°; N8-C9-C10-C11 69°; C11-C12-C13-F14 49°; hydrogen bond N20-H···O2 1.90 Å, 0.210

Cc1ccc(Cc2cccc(Br)c2)cc1

1: C4-C5-C6-C7 120°; C5-C6-C7-C8 -58°, 0.000
2: C4-C5-C6-C7 112°; C5-C6-C7-C8 113°, 0.003
3: C4-C5-C6-C7 -112°; C5-C6-C7-C8 68°, 0.005

O=CC(=O)/C=C/[C@@H](O)[N+](=O)[O-]

1: O1-C2-C3-O4 180°; C2-C3-C5-C6 179°; C5-C6-C7-O8 5°; C6-C7-O8-H16 82°; C6-C7-N9-O10 75°, 0.000
2: O1-C2-C3-O4 176°; C2-C3-C5-C6 -1°; C5-C6-C7-O8 6°; C6-C7-O8-H16 84°; C6-C7-N9-O10 -102°; hydrogen bond O8-H···O10 2.09 Å, 0.031
3: O1-C2-C3-O4 178°; C2-C3-C5-C6 180°; C5-C6-C7-O8 128°; C6-C7-O8-H16 75°; C6-C7-N9-O10 85°, 0.047
4: O1-C2-C3-O4 -174°; C2-C3-C5-C6 3°; C5-C6-C7-O8 131°; C6-C7-O8-H16 74°; C6-C7-N9-O10 85°, 0.077